Computed effects of one substituent (isolated molecules, 298.15 K, from a machine-learned potential, ±2 kJ/mol)

**Bond dissociation enthalpy**

substituent	molecule	product	bond dissociation enthalpy (kJ/mol)
trimethylsilyl	C[Si](C)(C)C1CC=CCC1	C[Si](C)(C)C1[CH]CC=CC1 + [H]	406.0
mercapto	SC1CC=CCC1	SC1[CH]CC=CC1 + [H]	409.7
H	C1=CCCCC1	[CH]1CC=CCC1 + [H]	413.4
4-(trifluoromethyl)phenyl	FC(F)(F)c1ccc(C2CC=CCC2)cc1	FC(F)(F)c1ccc(C2[CH]CC=CC2)cc1 + [H]	413.4
4-nitrophenyl	O=[N+]([O-])c1ccc(C2CC=CCC2)cc1	O=[N+]([O-])c1ccc(C2[CH]CC=CC2)cc1 + [H]	413.5
4-cyanophenyl	N#Cc1ccc(C2CC=CCC2)cc1	N#Cc1ccc(C2[CH]CC=CC2)cc1 + [H]	413.5
4-chlorophenyl	Clc1ccc(C2CC=CCC2)cc1	Clc1ccc(C2[CH]CC=CC2)cc1 + [H]	413.7
allyl	C=CCC1CC=CCC1	C=CCC1[CH]CC=CC1 + [H]	414.0
dimethylphosphino	CP(C)C1CC=CCC1	CP(C)C1[CH]CC=CC1 + [H]	414.3
methyl	CC1CC=CCC1	CC1[CH]CC=CC1 + [H]	414.5
cyclopropyl	C1=CCC(C2CC2)CC1	[CH]1CC=CCC1C1CC1 + [H]	414.7
benzyl	C1=CCC(Cc2ccccc2)CC1	[CH]1CC=CCC1Cc1ccccc1 + [H]	414.8
2-hydroxyethyl	OCCC1CC=CCC1	OCCC1[CH]CC=CC1 + [H]	415.1
vinyl	C=CC1CC=CCC1	C=CC1[CH]CC=CC1 + [H]	415.2
formyl	O=CC1CC=CCC1	O=CC1[CH]CC=CC1 + [H]	415.5
difluoromethyl	FC(F)C1CC=CCC1	FC(F)C1[CH]CC=CC1 + [H]	415.8
2-oxopropyl	CC(=O)CC1CC=CCC1	CC(=O)CC1[CH]CC=CC1 + [H]	416.1
methoxycarbonyl	COC(=O)C1CC=CCC1	COC(=O)C1[CH]CC=CC1 + [H]	417.1
trifluoromethyl	FC(F)(F)C1CC=CCC1	FC(F)(F)C1[CH]CC=CC1 + [H]	417.9
fluoro	FC1CC=CCC1	FC1[CH]CC=CC1 + [H]	419.3

substituent	molecule	product	bond dissociation enthalpy (kJ/mol)
H	CC(=O)OCCC(F)(F)F	C[C]=O + [O]CCC(F)(F)F	418.3
4-methoxyphenyl	COc1ccc(C(CC(F)(F)F)OC(C)=O)cc1	COc1ccc(C([O])CC(F)(F)F)cc1 + C[C]=O	422.9
methyl	CC(=O)OC(C)CC(F)(F)F	C[C]=O + CC([O])CC(F)(F)F	423.6
2-thienyl	CC(=O)OC(CC(F)(F)F)c1cccs1	C[C]=O + [O]C(CC(F)(F)F)c1cccs1	425.9
cyclopropyl	CC(=O)OC(CC(F)(F)F)C1CC1	C[C]=O + [O]C(CC(F)(F)F)C1CC1	426.1
methoxycarbonyl	COC(=O)C(CC(F)(F)F)OC(C)=O	COC(=O)C([O])CC(F)(F)F + C[C]=O	426.7

**Deprotonation enthalpy**

substituent	molecule	product	deprotonation enthalpy (kJ/mol)
4-nitrophenyl	CC(=O)OC(=O)Cc1ccc([N+](=O)[O-])cc1	CC(=O)OC(=O)[CH-]c1ccc([N+](=O)[O-])cc1	1356.3
4-cyanophenyl	CC(=O)OC(=O)Cc1ccc(C#N)cc1	CC(=O)OC(=O)[CH-]c1ccc(C#N)cc1	1366.5
methylsulfonyl	CC(=O)OC(=O)CS(C)(=O)=O	CC(=O)OC(=O)[CH-]S(C)(=O)=O	1384.6
4-chlorophenyl	CC(=O)OC(=O)Cc1ccc(Cl)cc1	CC(=O)OC(=O)[CH-]c1ccc(Cl)cc1	1399.4
dihydroxyboryl	CC(=O)OC(=O)CB(O)O	CC(=O)OC(=O)[CH-]B(O)O	1401.5
methoxycarbonyl	COC(=O)CC(=O)OC(C)=O	COC(=O)[CH-]C(=O)OC(C)=O	1401.9
4-fluorophenyl	CC(=O)OC(=O)Cc1ccc(F)cc1	CC(=O)OC(=O)[CH-]c1ccc(F)cc1	1409.2
4-methylphenyl	CC(=O)OC(=O)Cc1ccc(C)cc1	CC(=O)OC(=O)[CH-]c1ccc(C)cc1	1422.7
silyl	CC(=O)OC(=O)C[SiH3]	CC(=O)OC(=O)[CH-][SiH3]	1428.7
isopropenyl	C=C(C)CC(=O)OC(C)=O	C=C(C)[CH-]C(=O)OC(C)=O	1428.7
mercapto	CC(=O)OC(=O)CS	CC(=O)OC(=O)[CH-]S	1436.2
methylthio	CSCC(=O)OC(C)=O	CS[CH-]C(=O)OC(C)=O	1439.8
propargyl	C#CCCC(=O)OC(C)=O	C#CC[CH-]C(=O)OC(C)=O	1459.5
benzyl	CC(=O)OC(=O)CCc1ccccc1	CC(=O)OC(=O)[CH-]Cc1ccccc1	1460.1
2-hydroxyethyl	CC(=O)OC(=O)CCCO	CC(=O)OC(=O)[CH-]CCO	1464.7
2-oxopropyl	CC(=O)CCC(=O)OC(C)=O	CC(=O)C[CH-]C(=O)OC(C)=O	1473.3
isopropyl	CC(=O)OC(=O)CC(C)C	CC(=O)OC(=O)[CH-]C(C)C	1475.4
methoxy	COCC(=O)OC(C)=O	CO[CH-]C(=O)OC(C)=O	1475.7
ethyl	CCCC(=O)OC(C)=O	CC[CH-]C(=O)OC(C)=O	1476.8
dimethylamino	CC(=O)OC(=O)CN(C)C	CC(=O)OC(=O)[CH-]N(C)C	1478.7